# Electron affinities of radicals (computed, gas phase, 298.15 K, machine-learned potential, ±1.9 kJ/mol)

radical: anion; electron affinity (kJ/mol)
- C=CC=C[CH]C#N: C=CC=C[CH-]C#N; 182.7
- C=CC=C[CH]C(=O)O: C=CC=C[CH-]C(=O)O; 189.9
- C=CC=CCC([O])=O: C=CC=CCC(=O)[O-]; 344.9